Geometry (calculated, isolated molecules, Å, at the energy minimum)

21
C8H10OS2
C 0.41 1.36 -0.64
H -0.81 -4.57 0.68
S -0.00 -2.69 -0.49
C 0.30 2.48 0.13
H -0.53 4.04 -2.73
C -0.31 -1.02 0.06
H -0.50 -3.19 1.78
H -1.97 -3.22 0.74
C -0.08 3.63 -0.61
C -0.92 -3.50 0.82
H 1.26 -1.14 1.61
H 0.03 0.21 1.86
C -0.25 3.36 -1.94
O 1.44 -2.95 -0.22
H 1.67 -0.44 -0.67
H -1.34 -0.70 -0.05
S 0.04 1.71 -2.29
H 0.50 2.48 1.19
C 0.78 -0.01 -0.22
C 0.52 -0.47 1.18
H -0.21 4.61 -0.19
SMILES: C[S@](=O)[C@H]1C[C@@H]1c1cccs1

13
C4H7BrS
H 1.26 1.95 1.48
C -0.62 -1.99 -0.80
C -0.25 1.32 -0.00
H 1.94 1.53 -0.16
H -0.42 -2.80 -1.49
H -1.32 -1.29 -1.25
H -0.40 1.35 -1.07
H -1.04 -2.39 0.12
C 0.40 0.11 0.60
S 0.96 -1.18 -0.47
Br -1.69 2.16 0.93
H 0.03 -0.20 1.57
C 1.13 1.43 0.55
SMILES: CS[C@H]1C[C@@H]1Br

20
C7H12S
H 0.53 0.72 -1.36
C 1.15 -1.52 1.31
C 1.24 -0.29 0.44
H 2.08 -2.03 -0.63
H -0.97 -1.03 -2.16
H 0.34 -2.21 1.14
C 0.22 0.00 -0.61
S -2.29 1.27 -1.01
C 2.22 -1.42 0.25
H -1.97 2.64 0.95
C -1.75 2.73 -0.11
H -0.69 2.90 -0.26
C -0.72 -1.05 -1.11
H -0.69 -2.04 -0.68
H 3.24 -1.28 0.56
H -1.49 -0.20 0.77
H -2.30 3.58 -0.51
C -1.24 0.07 -0.25
H 1.45 -1.42 2.34
H 1.64 0.59 0.93
SMILES: CS[C@H]1C[C@@H]1C1CC1

15
C5H8OS
S 0.17 1.50 0.84
H -1.50 1.08 -1.47
C -0.92 0.16 0.44
C -0.62 -0.80 -0.70
H 1.96 -0.11 0.91
H 1.16 0.05 2.49
C -1.71 0.24 -0.82
H 2.26 1.32 1.92
C 0.60 -0.64 -1.51
H -2.73 -0.10 -0.81
C 1.51 0.59 1.62
H 0.90 0.40 -1.71
H -1.40 -0.30 1.29
H -0.92 -1.83 -0.55
O 1.24 -1.57 -1.95
SMILES: CS[C@H]1C[C@H]1C=O

17
C6H9NS
C -1.16 1.57 0.65
H -0.97 0.09 -1.61
C 2.42 -0.33 -0.19
S 1.38 1.13 -0.45
C -1.11 0.07 0.53
H 1.86 -1.24 -0.36
H -1.48 -0.50 1.37
N -0.23 -2.90 -1.00
H 3.23 -0.26 -0.91
H -2.44 -0.66 -0.99
C -0.74 -1.87 -0.93
H 0.55 0.77 1.80
C -1.37 -0.55 -0.82
H -1.60 2.01 1.53
H -1.30 2.13 -0.26
H 2.83 -0.32 0.82
C 0.16 0.85 0.80
SMILES: CS[C@H]1C[C@H]1CC#N

18
C5H11NS
H -2.30 -0.77 -0.65
H -1.28 0.21 2.76
H -0.61 -1.55 1.11
C 0.34 0.42 1.25
S 0.96 1.77 0.28
H 2.65 1.62 -1.36
H -1.24 0.59 -0.99
C -1.26 -0.45 -0.66
C 2.19 0.89 -0.70
H -0.80 -1.15 -2.53
C -1.08 0.51 1.74
H 1.70 0.11 -1.29
C -0.71 -0.54 0.73
H -1.66 1.34 1.38
H -0.48 -2.21 -1.35
H 1.06 -0.00 1.94
N -0.43 -1.23 -1.59
H 2.95 0.46 -0.06
SMILES: CS[C@H]1C[C@H]1CN